Calculated conformers of CC[C@@]12CNCS[C@@H]1[C@H]1CSCC[C@H]12 (gas phase, atoms numbered as in the SMILES, hydrogens last, from a machine-learned potential, ±0.4 kJ/mol)

conformer  shape             relative energy (kJ/mol)
1          C1-C2-C3-C4 66°   0.0
2          C1-C2-C3-C4 -55°  3.3
3          C1-C2-C3-C4 58°   5.5
4          C1-C2-C3-C4 66°   10.4
5          C1-C2-C3-C4 58°   15.6